## Conformers, calculated (isolated molecules, atoms numbered as in the SMILES, hydrogens last, ±0.4 kJ/mol)

### CS(=O)(=O)/N=C\C=C/[N+](=O)[O-]

conformer,shape,ΔE (kJ/mol)
1,C1-S2-N5-C6 -178°; N5-C6-C7-C8 168°; C7-C8-N9-O10 162°,0.00
2,C1-S2-N5-C6 178°; N5-C6-C7-C8 -174°; C7-C8-N9-O10 12°,0.08

### CS(=O)(=O)/N=C\C=C\[N+](=O)[O-]

conformer,shape,ΔE (kJ/mol)
1,C1-S2-N5-C6 -180°; N5-C6-C7-C8 180°; C7-C8-N9-O10 180°,0.00
2,C1-S2-N5-C6 169°; N5-C6-C7-C8 41°; C7-C8-N9-O10 1°,11.71

### CS(=O)(=O)/N=C/C=C/c1cccs1

conformer,shape,ΔE (kJ/mol)
1,C1-S2-N5-C6 128°; N5-C6-C7-C8 -180°; C7-C8-C9-C10 -179°,0.00
2,C1-S2-N5-C6 131°; N5-C6-C7-C8 -179°; C7-C8-C9-C10 2°,4.32
3,C1-S2-N5-C6 -179°; N5-C6-C7-C8 179°; C7-C8-C9-C10 179°,5.04
4,C1-S2-N5-C6 -179°; N5-C6-C7-C8 180°; C7-C8-C9-C10 0°,9.41
5,C1-S2-N5-C6 -180°; N5-C6-C7-C8 0°; C7-C8-C9-C10 180°,15.35

### CS(=O)(=O)/N=C/C=C\c1cccs1

conformer,shape,ΔE (kJ/mol)
1,C1-S2-N5-C6 127°; N5-C6-C7-C8 -171°; C7-C8-C9-C10 31°,0.00
2,C1-S2-N5-C6 134°; N5-C6-C7-C8 171°; C7-C8-C9-C10 -30°,0.15

### CS(=O)(=O)/N=C\C=C\c1cccs1

conformer,shape,ΔE (kJ/mol)
1,C1-S2-N5-C6 -180°; N5-C6-C7-C8 180°; C7-C8-C9-C10 180°,0.00
2,C1-S2-N5-C6 180°; N5-C6-C7-C8 -180°; C7-C8-C9-C10 0°,2.67

### C[S@@](=O)/C=C/C=N/c1ccc(N)cc1

conformer,shape,ΔE (kJ/mol)
1,C1-S2-C4-C5 -119°; C4-C5-C6-N7 -178°; C6-N7-C8-C9 35°; C10-C11-N12-H23 26°,0.00
2,C1-S2-C4-C5 -119°; C4-C5-C6-N7 -178°; C6-N7-C8-C9 147°; C10-C11-N12-H23 -158°,0.33
3,C1-S2-C4-C5 -119°; C4-C5-C6-N7 -3°; C6-N7-C8-C9 147°; C10-C11-N12-H23 26°,4.43
4,C1-S2-C4-C5 -120°; C4-C5-C6-N7 0°; C6-N7-C8-C9 -150°; C10-C11-N12-H23 156°,4.60
5,C1-S2-C4-C5 115°; C4-C5-C6-N7 177°; C6-N7-C8-C9 -151°; C10-C11-N12-H23 157°,5.13